# Computed vibrations (gas phase, harmonic)

## CC(C)[C@H]1CNCC[C@H]1/N=C\[C@@H]1CCCO1, C13H24N2O

Vibrational wavenumbers, cm⁻¹: 26, 34, 46, 52, 90, 116, 137, 148, 197, 229, 232, 261, 266, 308, 336, 375, 379, 417, 422, 444, 469, 503, 544, 595, 630, 671, 704, 797, 821, 859, 878, 886, 897, 908, 919, 929, 940, 953, 959, 965, 971, 981, 1005, 1033, 1046, 1085, 1103, 1110, 1121, 1138, 1155, 1161, 1171, 1181, 1200, 1206, 1211, 1216, 1253, 1269, 1274, 1298, 1306, 1336, 1339, 1342, 1346, 1361, 1364, 1367, 1380, 1388, 1392, 1396, 1405, 1411, 1420, 1437, 1476, 1488, 1490, 1493, 1500, 1502, 1505, 1510, 1514, 1524, 1536, 1712, 2968, 2974, 3004, 3018, 3019, 3026, 3027, 3037, 3039, 3046, 3060, 3063, 3081, 3083, 3088, 3094, 3098, 3101, 3106, 3118, 3121, 3124, 3128, 3533
Zero-point energy: 955 kJ/mol
Entropy at 298.15 K (vibrations below 60 cm^-1 counted as 60): 538.6 J/(mol K)
Rotational constants (GHz): 0.855, 0.305, 0.243

## CC(C)[C@H]1CNCC[C@@H]1/N=C/[C@@H]1CCCO1, C13H24N2O

Vibrational wavenumbers, cm⁻¹: 20, 36, 48, 53, 82, 95, 127, 178, 190, 232, 235, 247, 251, 270, 287, 341, 368, 406, 422, 466, 481, 505, 530, 573, 596, 617, 689, 794, 807, 856, 871, 890, 898, 913, 927, 939, 941, 951, 960, 976, 978, 1001, 1022, 1032, 1040, 1090, 1110, 1111, 1125, 1138, 1143, 1167, 1185, 1197, 1199, 1203, 1216, 1222, 1265, 1268, 1296, 1305, 1312, 1320, 1326, 1345, 1352, 1358, 1367, 1370, 1378, 1387, 1392, 1396, 1403, 1408, 1418, 1424, 1482, 1490, 1491, 1493, 1499, 1501, 1503, 1507, 1514, 1518, 1539, 1725, 2947, 2998, 3000, 3024, 3027, 3028, 3028, 3030, 3034, 3035, 3038, 3048, 3062, 3078, 3090, 3092, 3096, 3103, 3106, 3106, 3109, 3121, 3128, 3500
Zero-point energy: 954 kJ/mol
Entropy at 298.15 K (vibrations below 60 cm^-1 counted as 60): 545.3 J/(mol K)
Rotational constants (GHz): 0.898, 0.260, 0.215

## CC[C@]1(CC(C)C)O[C@@H]2OCC[C@H]2[C@H]1C(F)(F)F, C13H21F3O2

Vibrational wavenumbers, cm⁻¹: 29, 50, 76, 92, 97, 109, 128, 149, 158, 184, 205, 234, 238, 268, 275, 283, 307, 328, 342, 346, 399, 409, 434, 450, 518, 545, 568, 615, 663, 670, 688, 763, 799, 805, 832, 841, 857, 877, 920, 933, 936, 956, 970, 980, 994, 1004, 1033, 1077, 1080, 1095, 1128, 1141, 1151, 1159, 1176, 1182, 1200, 1206, 1210, 1222, 1234, 1239, 1255, 1288, 1300, 1305, 1314, 1325, 1341, 1371, 1373, 1385, 1402, 1405, 1408, 1418, 1424, 1426, 1431, 1443, 1481, 1493, 1498, 1502, 1508, 1509, 1511, 1516, 1519, 1532, 2959, 3025, 3029, 3033, 3043, 3044, 3047, 3049, 3063, 3083, 3092, 3095, 3097, 3099, 3104, 3110, 3110, 3116, 3126, 3142, 3146
Zero-point energy: 874 kJ/mol
Entropy at 298.15 K (vibrations below 60 cm^-1 counted as 60): 565.7 J/(mol K)
Rotational constants (GHz): 0.535, 0.354, 0.282

## CC[C@]1(CC(C)C)O[C@@H]2OCC[C@H]2[C@@H]1C(F)(F)F, C13H21F3O2

Vibrational wavenumbers, cm⁻¹: 48, 51, 67, 74, 95, 106, 121, 137, 160, 164, 209, 223, 244, 249, 251, 310, 315, 328, 340, 354, 363, 394, 420, 501, 521, 536, 560, 612, 657, 663, 688, 712, 779, 795, 836, 840, 870, 912, 928, 932, 942, 956, 970, 978, 996, 1005, 1049, 1080, 1099, 1100, 1112, 1143, 1157, 1166, 1181, 1183, 1204, 1205, 1211, 1215, 1224, 1236, 1263, 1290, 1293, 1307, 1315, 1333, 1348, 1368, 1369, 1390, 1390, 1405, 1412, 1414, 1423, 1424, 1430, 1461, 1480, 1490, 1496, 1501, 1507, 1510, 1512, 1518, 1521, 1531, 2909, 3017, 3025, 3030, 3034, 3050, 3052, 3055, 3063, 3071, 3080, 3084, 3095, 3101, 3102, 3110, 3112, 3124, 3138, 3141, 3144
Zero-point energy: 873 kJ/mol
Entropy at 298.15 K (vibrations below 60 cm^-1 counted as 60): 572.2 J/(mol K)
Rotational constants (GHz): 0.434, 0.387, 0.300